# Enthalpies of isomers (computed, gas phase, 298.15 K)

## C8H10N6O2 (±0.3 kcal/mol)

| isomer | relative enthalpy (kcal/mol) |
| --- | --- |
| C(=N\OCCCc1ncno1)/c1nc[nH]n1 | 0.0 |
| C(=N/OCCCc1ncno1)/c1nc[nH]n1 | 1.2 |

## C14H16N2O3S2 (±0.9 kcal/mol)

| isomer | relative enthalpy (kcal/mol) |
| --- | --- |
| CO[C@](COc1ccc2cc(S)ccc2n1)(SC)C(N)=O | 0.0 |
| CS(=O)(=O)[C@H](O)Cc1nccnc1SCc1ccccc1 | 15.4 |
| O=S(=O)(N[C@H]1C[C@H]2CCCO[C@H]21)c1cccc2ncsc12 | 23.6 |
| C#Cc1nc(C(=O)N[C@H]2OCC[C@@H]3CCOC[C@@H]32)sc1S | 44.7 |

## C7H9NO3S (±0.2 kcal/mol)

| isomer | relative enthalpy (kcal/mol) |
| --- | --- |
| C[S@](=O)[C@H](O)/C=C/C(=O)CC#N | 0.0 |
| C[S@](=O)[C@@H](O)/C=C\C(=O)CC#N | 0.1 |
| C[S@](=O)[C@@H](O)/C=C/C(=O)CC#N | 1.1 |
| C[S@](=O)[C@H](O)/C=C\C(=O)CC#N | 1.8 |

## C13H15F2N3S (±0.3 kcal/mol)

| isomer | relative enthalpy (kcal/mol) |
| --- | --- |
| C#Cc1nsnc1N(C=C)[C@H]1CCC[C@@H](C(F)F)C1 | 0.0 |
| C#Cc1nsnc1N(C=C)[C@H]1CCC[C@H](C(F)F)C1 | 2.5 |

## C8H10N2O3 (±0.2 kcal/mol)

| isomer | relative enthalpy (kcal/mol) |
| --- | --- |
| NCCC(=O)O/N=C\c1ccco1 | 0.0 |
| NCCC(=O)O/N=C/c1ccco1 | 1.4 |

## C14H23F3NO4P (±0.3 kcal/mol)

| isomer | relative enthalpy (kcal/mol) |
| --- | --- |
| C[P@](COC(F)(F)F)[C@@H]1COC[C@H]1C(=O)N1CCC[C@@H](O)CC1 | 0.0 |
| C[P@](COC(F)(F)F)[C@H]1COC[C@@H]1C(=O)N1CCC[C@H](O)CC1 | 2.2 |
| C[P@](COC(F)(F)F)[C@H]1COC[C@H]1C(=O)N1CCC[C@H](O)CC1 | 3.5 |
| C[P@](COC(F)(F)F)[C@H]1COC[C@H]1C(=O)N1CCC[C@@H](O)CC1 | 3.6 |